Enthalpies of homolysis of CS(=O)(=O)c1nc(C=O)cs1 (calculated, gas phase, 298.15 K, from a machine-learned potential, ±0.02 eV)

bond: radicals formed | enthalpy of homolysis (eV)
C-S: methyl radical, [CH3] + O=Cc1csc([S](=O)=O)n1 | 3.214
C-S: C[S](=O)=O + O=Cc1cs[c]n1 | 3.351
C-H: CS(=O)(=O)c1nc([C]=O)cs1 + hydrogen atom, [H] | 4.020
C-C: CS(=O)(=O)c1n[c]cs1 + formyl radical, [CH]=O | 4.343
C-H: [CH2]S(=O)(=O)c1nc(C=O)cs1 + hydrogen atom, [H] | 4.544
C-H: CS(=O)(=O)c1nc(C=O)[c]s1 + hydrogen atom, [H] | 5.213